Acidities, calculated (gas phase, 298.15 K, machine-learned potential, ±0.5 kcal/mol):

CC(=O)OCOCCCO

{"ion_formed": "[CH2-]C(=O)OCOCCCO", "atom": "C", "deprotonation_enthalpy_kcal_per_mol": 358.2}
{"ion_formed": "CC(=O)OCOCCC[O-]", "atom": "O", "deprotonation_enthalpy_kcal_per_mol": 366.0}

OCc1cccc(CO)n1

{"ion_formed": "[O-]Cc1cccc(CO)n1", "atom": "O", "deprotonation_enthalpy_kcal_per_mol": 363.9}

OCC1COC(O)C1

{"ion_formed": "[O-]C1CC(CO)CO1", "atom": "O", "deprotonation_enthalpy_kcal_per_mol": 351.3}
{"ion_formed": "[O-]CC1COC(O)C1", "atom": "O", "deprotonation_enthalpy_kcal_per_mol": 352.2}

CN(C)N1CCC(C(F)(F)F)CC1=O

{"ion_formed": "CN(C)N1CCC(C(F)(F)F)[CH-]C1=O", "atom": "C", "deprotonation_enthalpy_kcal_per_mol": 363.2}

CC(C)(C)COC(=O)C(O)Cc1ccccc1

{"ion_formed": "CC(C)(C)COC(=O)C([O-])Cc1ccccc1", "atom": "O", "deprotonation_enthalpy_kcal_per_mol": 362.2}
{"ion_formed": "CC(C)(C)COC(=O)[C-](O)Cc1ccccc1", "atom": "C", "deprotonation_enthalpy_kcal_per_mol": 365.5}

COc1ccc(C=CC(O)[N+](=O)[O-])cc1

{"ion_formed": "COc1ccc(C=C[C-](O)[N+](=O)[O-])cc1", "atom": "C", "deprotonation_enthalpy_kcal_per_mol": 333.2}

COC(C)(CC#N)OC

{"ion_formed": "COC(C)([CH-]C#N)OC", "atom": "C", "deprotonation_enthalpy_kcal_per_mol": 365.3}

NC(=O)c1nc2ccc([N+](=O)[O-])cc2[nH]1

{"ion_formed": "NC(=O)c1nc2ccc([N+](=O)[O-])cc2[n-]1", "atom": "N", "deprotonation_enthalpy_kcal_per_mol": 324.8}
{"ion_formed": "[NH-]C(=O)c1nc2ccc([N+](=O)[O-])cc2[nH]1", "atom": "N", "deprotonation_enthalpy_kcal_per_mol": 342.9}